**Computed effects of one substituent (gas phase, 298.15 K, machine-learned potential, ±0.5 kcal/mol)**

**Bond dissociation enthalpy**

substituent	molecule	product	bond dissociation enthalpy (kcal/mol)
2-furyl	C=CCCOCOCc1ccco1	C=CCCOCO[CH]c1ccco1 + [H]	84.1
phenyl	C=CCCOCOCc1ccccc1	C=CCCOCO[CH]c1ccccc1 + [H]	84.5
silyl	C=CCCOCOC[SiH3]	C=CCCOCO[CH][SiH3] + [H]	91.1
acetamido	C=CCCOCOCNC(C)=O	C=CCCOCO[CH]NC(C)=O + [H]	95.8
H	C=CCCOCOC	[CH2]OCOCCC=C + [H]	97.2

**Deprotonation enthalpy**

substituent	molecule	product	deprotonation enthalpy (kcal/mol)
4-(trifluoromethyl)phenyl	FC(F)(F)c1ccc(-c2cnn[nH]2)cc1	FC(F)(F)c1ccc(-c2cnn[n-]2)cc1	327.5
fluoro	Fc1cnn[nH]1	Fc1cnn[n-]1	331.8
dimethylphosphino	CP(C)c1cnn[nH]1	CP(C)c1cnn[n-]1	338.4
benzyl	c1ccc(Cc2cnn[nH]2)cc1	c1ccc(Cc2cnn[n-]2)cc1	339.3
dihydroxyboryl	OB(O)c1cnn[nH]1	OB(O)c1cnn[n-]1	344.6

substituent	molecule	product	deprotonation enthalpy (kcal/mol)
acetyl	CC(=O)C1CCNC1	CC(=O)[C-]1CCNC1	366.8
methylsulfonyl	CS(=O)(=O)C1CCNC1	CS(=O)(=O)[C-]1CCNC1	368.8
methoxycarbonyl	COC(=O)C1CCNC1	COC(=O)[C-]1CCNC1	370.2
cyano	N#CC1CCNC1	N#C[C-]1CCNC1	373.1
carbamoyl	NC(=O)C1CCNC1	NC(=O)[C-]1CCNC1	375.4